Calculated isomers (isolated molecules, 298.15 K):

**C9H15NO2 (±2 kJ/mol)**

isomer	relative enthalpy (kJ/mol)
CC(=O)[C@@]12CC[C@@H](O)[C@@H]1CCN2	0.0
O=[N+]([O-])[C@@]12CCCC[C@@H]1CCC2	200.7

**C11H19N (±0.9 kJ/mol)**

isomer	relative enthalpy (kJ/mol)
CN(C)[C@@H]1C[C@@H]2[C@H]3CCC[C@H]3[C@@H]21	0.0
CN(C)[C@@H]1C[C@H]2[C@@H]3CCC[C@H]3[C@H]21	107.3

**C9H17NO3Si (±3 kJ/mol)**

isomer	relative enthalpy (kJ/mol)
CC(=O)N[C@@H]1COC(=O)[C@H]1[Si](C)(C)C	0.0
CC(=O)N[C@@H]1C(=O)OC[C@H]1[Si](C)(C)C	6.9
C=C[C@@H](OC/C=C/[N+](=O)[O-])[Si](C)(C)C	515.0

**C15H22N5OPS2 (±1.4 kJ/mol)**

isomer	relative enthalpy (kJ/mol)
CC(=O)n1cc(/N=C/N2C[C@@H]3[C@H]4CCS[C@@H]4N[C@@H]3S2)c(P(C)C)n1	0.0
CC(=O)n1cc(/N=C/N2C[C@@H]3[C@@H]4CCS[C@@H]4N[C@H]3S2)c(P(C)C)n1	12.5
CC(=O)n1cc(/N=C/N2C[C@@H]3[C@H]4CCS[C@H]4N[C@H]3S2)c(P(C)C)n1	13.3
CC(=O)n1cc(/N=C/N2C[C@@H]3[C@@H]4CCS[C@H]4N[C@H]3S2)c(P(C)C)n1	100.9

**C9H17NO2Si (±1 kJ/mol)**

isomer	relative enthalpy (kJ/mol)
CC[C@@H]1C(=O)NC(=O)[C@H]1[Si](C)(C)C	0.0
CC[C@@H]1C(=O)NC(=O)[C@@H]1[Si](C)(C)C	13.5

**C5H9N5 (±1.9 kJ/mol)**

isomer	relative enthalpy (kJ/mol)
C=C(CN)c1nc(N)n[nH]1	0.0
CNc1cnc(CN)nn1	86.7
CCc1ncc(NN)nn1	145.7
NNCNc1ccnnc1	183.4

**C12H19N3S (±3 kJ/mol)**

isomer	relative enthalpy (kJ/mol)
C[C@@H]1CSCN[C@@H]1CCCc1cnccn1	0.0
CN(c1csnn1)[C@@H]1CC[C@@H]2CCCC[C@H]21	49.5
CC(C)(C)c1cnnc2c1CNCCCS2	112.1
NN[C@@]12S[C@@H]1NCCC[C@@H]2C#CC1CCC1	344.8

**C3H4BFO2 (±1.4 kJ/mol)**

isomer	relative enthalpy (kJ/mol)
OB(O)CC#CF	0.0
OB(O)[C@@H]1C=C1F	45.5